Conformers, calculated (gas phase, atoms numbered as in the SMILES, hydrogens last, machine-learned potential, ±0.004 eV):

**COC(=O)C/C=C/CBr**

conformer	shape	relative energy (eV)
1	C1-O2-C3-O4 0°; O2-C3-C5-C6 -170°; C3-C5-C6-C7 129°; C6-C7-C8-Br9 -114°	0.000
2	C1-O2-C3-O4 0°; O2-C3-C5-C6 -163°; C3-C5-C6-C7 129°; C6-C7-C8-Br9 115°	0.010
3	C1-O2-C3-O4 -1°; O2-C3-C5-C6 -138°; C3-C5-C6-C7 128°; C6-C7-C8-Br9 114°	0.014
4	C1-O2-C3-O4 0°; O2-C3-C5-C6 -51°; C3-C5-C6-C7 -119°; C6-C7-C8-Br9 -116°	0.024
5	C1-O2-C3-O4 1°; O2-C3-C5-C6 95°; C3-C5-C6-C7 -118°; C6-C7-C8-Br9 115°	0.027

**COC(=O)C/C=C/CC(C)C**

conformer	shape	relative energy (eV)
1	C1-O2-C3-O4 -1°; O2-C3-C5-C6 170°; C3-C5-C6-C7 -124°; C6-C7-C8-C9 -117°; C7-C8-C9-C10 63°	0.000
2	C1-O2-C3-O4 1°; O2-C3-C5-C6 -167°; C3-C5-C6-C7 127°; C6-C7-C8-C9 -119°; C7-C8-C9-C10 63°	0.007

**COC(=O)C/C=C\CC(F)(F)F**

conformer	shape	relative energy (eV)
1	C1-O2-C3-O4 -1°; O2-C3-C5-C6 -86°; C3-C5-C6-C7 -84°; C6-C7-C8-C9 -106°; C7-C8-C9-F10 -57°	0.000
2	C1-O2-C3-O4 -1°; O2-C3-C5-C6 -85°; C3-C5-C6-C7 -81°; C6-C7-C8-C9 -114°; C7-C8-C9-F10 64°	0.002
3	C1-O2-C3-O4 -1°; O2-C3-C5-C6 169°; C3-C5-C6-C7 -146°; C6-C7-C8-C9 -94°; C7-C8-C9-F10 63°	0.006
4	C1-O2-C3-O4 3°; O2-C3-C5-C6 71°; C3-C5-C6-C7 71°; C6-C7-C8-C9 -120°; C7-C8-C9-F10 -180°	0.015
5	C1-O2-C3-O4 0°; O2-C3-C5-C6 166°; C3-C5-C6-C7 -145°; C6-C7-C8-C9 103°; C7-C8-C9-F10 176°	0.016